Conformers of c1ncc2c(n1)CCCCCS2 (calculated, gas phase, atoms numbered as in the SMILES, hydrogens last, ±0.4 kJ/mol)

conformer: shape | energy above the lowest (kJ/mol)
- 1: differs in other angles | 0.0
- 2: differs in other angles | 19.1
- 3: differs in other angles | 19.2